# Bond dissociation enthalpies (computed, gas phase, 298.15 K, machine-learned potential, ±0.02 eV)

## C1CC2NSCC2O1

bond: radicals formed | bond dissociation enthalpy (eV)
- C-H: [CH]1CC2NSCC2O1 + hydrogen atom, [H] | 4.113
- C-H: [CH]1COC2CSNC12 + hydrogen atom, [H] | 4.329
- C-H: C1C[C]2NSCC2O1 + hydrogen atom, [H] | 4.305
- N-H: C1CC2[N]SCC2O1 + hydrogen atom, [H] | 3.429
- C-H: [CH]1SNC2CCOC12 + hydrogen atom, [H] | 4.015
- C-H: C1CC2NSC[C]2O1 + hydrogen atom, [H] | 4.092

## CC(C)(C)c1cccc2cc(F)[nH]c12

- C-C: methyl radical, [CH3] + C[C](C)c1cccc2cc(F)[nH]c12 | 3.281
- C-C: tert-butyl radical, C[C](C)C + Fc1cc2ccc[c]c2[nH]1 | 4.275
- C-F: CC(C)(C)c1cccc2c[c][nH]c12 + fluorine atom, [F] | 5.624
- C-H: [CH2]C(C)(C)c1cccc2cc(F)[nH]c12 + hydrogen atom, [H] | 4.335
- C-H: CC(C)(C)c1[c]ccc2cc(F)[nH]c12 + hydrogen atom, [H] | 4.829
- C-H: CC(C)(C)c1c[c]cc2cc(F)[nH]c12 + hydrogen atom, [H] | 4.893
- C-H: CC(C)(C)c1cc[c]c2cc(F)[nH]c12 + hydrogen atom, [H] | 4.923
- C-H: CC(C)(C)c1cccc2[c]c(F)[nH]c12 + hydrogen atom, [H] | 5.277
- N-H: CC(C)(C)c1cccc2c1[N]C(F)=C2 + hydrogen atom, [H] | 3.661

## NC1CCC(=O)C(C(=O)O)C1

- C-N: amino radical, [NH2] + O=C(O)C1C[CH]CCC1=O | 3.813
- C-C: NC1C[CH]C(=O)CC1 + O=[C]O | 3.624
- C-O: NC1CCC(=O)C([C]=O)C1 + hydroxyl radical, [OH] | 4.781
- N-H: [NH]C1CCC(=O)C(C(=O)O)C1 + hydrogen atom, [H] | 4.450
- C-H: N[C]1CCC(=O)C(C(=O)O)C1 + hydrogen atom, [H] | 3.987
- C-H: NC1[CH]CC(=O)C(C(=O)O)C1 + hydrogen atom, [H] | 4.346
- C-H: NC1C[CH]C(=O)C(C(=O)O)C1 + hydrogen atom, [H] | 3.963
- C-H: NC1CCC(=O)[C](C(=O)O)C1 + hydrogen atom, [H] | 3.749
- O-H: NC1CCC(=O)C(C([O])=O)C1 + hydrogen atom, [H] | 4.814
- C-H: NC1[CH]C(C(=O)O)C(=O)CC1 + hydrogen atom, [H] | 4.357